# Reaction energies, calculated (gas phase, 298.15 K, ±3 kJ/mol)

| reaction | heat of reaction (kJ/mol) |
| --- | --- |
| NCc1cnc(CO)nc1 + nitric acid (O[N+](=O)[O-]) ⇌ NCc1cnc(CO)nc1[N+](=O)[O-] + water (O) | -108.8 |
| NCc1cnc(CO)nc1 + methane (C) ⇌ methanol (CO) + Cc1ncc(CN)cn1 | 26.8 |
| NCc1cnc(CO)nc1 + chlorine (ClCl) ⇌ NCc1cnc(CO)nc1Cl + hydrogen chloride (Cl) | -131.6 |
| NCc1cnc(CO)nc1 + methane (C) ⇌ methylamine (CN) + Cc1cnc(CO)nc1 | 16.0 |
| COC(=O)c1c[nH]c(C(C)C)n1 + chlorine (ClCl) ⇌ COC(=O)c1c[nH]c(C(C)(C)Cl)n1 + hydrogen chloride (Cl) | -137.1 |
| COC(=O)c1c[nH]c(C(C)C)n1 + methane (C) ⇌ methyl formate (COC=O) + Cc1c[nH]c(C(C)C)n1 | 34.7 |
| COC(=O)c1c[nH]c(C(C)C)n1 + nitric acid (O[N+](=O)[O-]) ⇌ COC(=O)c1nc(C(C)C)[nH]c1[N+](=O)[O-] + water (O) | -93.1 |
| COC(=O)c1c[nH]c(C(C)C)n1 + chlorine (ClCl) ⇌ COC(=O)c1nc(C(C)C)[nH]c1Cl + hydrogen chloride (Cl) | -102.9 |
| NC(Cc1ccccc1)C(=O)OCO + methane (C) ⇌ CC(N)Cc1ccccc1 + O=COCO | 37.4 |
| NC(Cc1ccccc1)C(=O)OCO + chlorine (ClCl) ⇌ NC(Cc1ccc(Cl)cc1)C(=O)OCO + hydrogen chloride (Cl) | -126.0 |
| NC(Cc1ccccc1)C(=O)OCO + water (O) ⇌ NC(Cc1ccccc1)C(=O)O + OCO | 12.9 |
| NC(Cc1ccccc1)C(=O)OCO ⇌ NC(Cc1ccccc1)C(=O)OC=O + hydrogen ([H][H]) | 65.2 |
| CS(=O)(=O)c1ccc(Cl)s1 + nitric acid (O[N+](=O)[O-]) ⇌ CS(=O)(=O)c1cc([N+](=O)[O-])c(Cl)s1 + water (O) | -93.7 |
| CS(=O)(=O)c1ccc(Cl)s1 + chlorine (ClCl) ⇌ CS(=O)(=O)c1sc(Cl)cc1Cl + hydrogen chloride (Cl) | -106.2 |
| CS(=O)(=O)c1ccc(Cl)s1 + nitric acid (O[N+](=O)[O-]) ⇌ CS(=O)(=O)c1sc(Cl)cc1[N+](=O)[O-] + water (O) | -93.4 |
| CS(=O)(=O)c1ccc(Cl)s1 + chlorine (ClCl) ⇌ CS(=O)(=O)c1cc(Cl)c(Cl)s1 + hydrogen chloride (Cl) | -109.0 |